# Computed electron affinities of radicals (gas phase, 298.15 K, ±2 kJ/mol)

radical: anion, electron affinity (kJ/mol)
CSc1cnc(C[O])nc1: CSc1cnc(C[O-])nc1, 214